Isomers, computed (gas phase, 298.15 K)

C7H12O (±0.016 eV):

| isomer | relative enthalpy (eV) |
| --- | --- |
| C#C[C@@H](O)CC(C)C | 1.370 |
| CCCC(=O)C1CC1 | 0.290 |
| C=C(C)CC(=O)CC | 0.000 |
| C#CCC[C@@H](O)CC | 1.266 |
| C#CC[C@@H](O)C(C)C | 1.201 |

C9H9NO3S (±0.03 eV):

| isomer | relative enthalpy (eV) |
| --- | --- |
| O=[N+]([O-])CC(=S)OCc1ccccc1 | 0.251 |
| CC(=S)OCc1ccc([N+](=O)[O-])cc1 | 0.000 |
| COC(=S)Cc1ccc([N+](=O)[O-])cc1 | 0.050 |

C11H7ClN2O2 (±0.011 eV):

| isomer | relative enthalpy (eV) |
| --- | --- |
| N#Cc1ccc([C@@H]2C(=O)NC(=O)[C@H]2Cl)cc1 | 0.000 |
| N#Cc1ccc([C@@H]2C(=O)NC(=O)[C@@H]2Cl)cc1 | 0.046 |

C6H7ClO4 (±0.009 eV):

| isomer | relative enthalpy (eV) |
| --- | --- |
| CC(=O)O/C=C\C(=O)OCCl | 0.125 |
| CC(=O)O/C=C/C(=O)OCCl | 0.000 |